Electron affinities of radicals, computed (gas phase, 298.15 K, ±0.02 eV)

| radical | anion | electron affinity (eV) |
| --- | --- | --- |
| CSCC(C)[CH]S(C)(=O)=O | CSCC(C)[CH-]S(C)(=O)=O | 2.164 |
| CSCC(C)C[S] | CSCC(C)C[S-] | 2.263 |
| [CH2]S(=O)(=O)CC(C)CSC | [CH2-]S(=O)(=O)CC(C)CSC | 2.297 |